Calculated reaction enthalpies from bond strengths (gas phase, 298.15 K, bond dissociation enthalpies in kJ/mol, from a machine-learned potential, ±1.9 kJ/mol):

CCC(=O)NCF + S -> CS + CC(=O)NCF: ΔH 15.8 kJ/mol
  broken: C-C in CCC(=O)NCF 358.2, S-H in S 380.5
  formed: C-S in CS 311.1, C-H in CC(=O)NCF 411.8